**Geometry, calculated (isolated molecules, Å, at the energy minimum)**

**CO[C@@H](CF)c1ccccc1, C9H11FO**

Rotational constants (GHz): 1.910, 0.688, 0.614

22
CO[C@@H](CF)c1ccccc1
C -0.89 -0.98 -2.12
H 0.19 -0.83 -3.97
H 1.54 -1.57 1.61
C 0.20 -0.64 -2.91
C -1.31 1.86 1.47
H -0.56 2.56 1.84
C -0.88 -0.72 -0.75
H 2.16 0.24 -2.93
H 1.02 0.89 1.56
H -1.73 -0.97 -0.14
C 0.64 -1.15 2.04
C 0.26 0.13 1.33
H -1.75 -1.45 -2.57
O -0.99 0.53 1.84
C 0.23 -0.11 -0.16
H 2.18 0.71 -0.51
C 1.31 -0.03 -2.32
H -1.39 1.97 0.38
H -0.18 -1.87 1.98
H -2.27 2.09 1.92
F 0.88 -0.89 3.38
C 1.32 0.23 -0.96

**CO[C@@H](OC(C)=O)c1ccccc1, C10H12O3**

Rotational constants (GHz): 1.143, 0.582, 0.463

25
CO[C@@H](OC(C)=O)c1ccccc1
C -2.44 2.25 -0.96
C 2.26 2.26 -0.32
C 0.43 -0.83 0.30
H 3.25 2.33 -0.77
C 0.67 0.64 0.23
O 1.89 0.89 -0.38
H -0.52 -0.71 2.22
H 1.32 -1.24 -1.60
H -2.76 1.47 -1.65
C 0.55 -3.03 -0.68
H 0.85 -3.67 -1.49
C -0.09 -3.56 0.43
O -0.35 1.26 -0.61
C -0.48 -2.73 1.48
O -1.66 1.54 1.20
H -0.98 -3.14 2.34
H 2.31 2.60 0.72
H -1.96 3.03 -1.54
H 1.56 2.88 -0.88
C -1.47 1.66 0.02
C -0.22 -1.36 1.41
C 0.81 -1.67 -0.75
H -0.30 -4.62 0.48
H 0.61 1.11 1.21
H -3.30 2.64 -0.42